## Calculated electron affinities of radicals (gas phase, 298.15 K, ±0.4 kcal/mol)

{"radical": "C[Si](C)(C)[CH]C#N", "anion": "C[Si](C)(C)[CH-]C#N", "electron_affinity_kcal_per_mol": 47.0}
{"radical": "C=C(C)CC([NH])=N", "anion": "C=C(C)CC(=N)[NH-]", "electron_affinity_kcal_per_mol": 49.7}
{"radical": "C=CCCC([NH])=N", "anion": "C=CCCC(=N)[NH-]", "electron_affinity_kcal_per_mol": 51.2}
{"radical": "[CH2]S(=O)CC#N", "anion": "[CH2-]S(=O)CC#N", "electron_affinity_kcal_per_mol": 53.3}
{"radical": "N#C[CH]B(O)O", "anion": "N#C[CH-]B(O)O", "electron_affinity_kcal_per_mol": 55.1}
{"radical": "N#C[CH]c1ccncc1", "anion": "N#C[CH-]c1ccncc1", "electron_affinity_kcal_per_mol": 57.1}
{"radical": "N#C[CH]C(F)F", "anion": "N#C[CH-]C(F)F", "electron_affinity_kcal_per_mol": 57.7}
{"radical": "N#C[CH]C(F)(F)F", "anion": "N#C[CH-]C(F)(F)F", "electron_affinity_kcal_per_mol": 62.7}
{"radical": "CS(=O)[CH]C#N", "anion": "CS(=O)[CH-]C#N", "electron_affinity_kcal_per_mol": 63.0}
{"radical": "N#CCB([O])O", "anion": "N#CCB([O-])O", "electron_affinity_kcal_per_mol": 84.5}